**Conformers, computed (gas phase, atoms numbered as in the SMILES, hydrogens last, from a machine-learned potential, ±0.4 kJ/mol)**

C=C[C@H]1CC[C@H](C(C)C)C1

{"conformer": "1", "shape": "C1-C2-C3-C4 119°; C5-C6-C7-C8 54°", "relative_energy_kj_per_mol": 0.0}
{"conformer": "2", "shape": "C1-C2-C3-C4 122°; C5-C6-C7-C8 62°", "relative_energy_kj_per_mol": 3.1}
{"conformer": "3", "shape": "C1-C2-C3-C4 -1°; C5-C6-C7-C8 -176°", "relative_energy_kj_per_mol": 3.4}
{"conformer": "4", "shape": "C1-C2-C3-C4 -130°; C5-C6-C7-C8 55°", "relative_energy_kj_per_mol": 4.3}
{"conformer": "5", "shape": "C1-C2-C3-C4 -117°; C5-C6-C7-C8 59°", "relative_energy_kj_per_mol": 6.5}

CCO[C@H]1CC[C@H](Cc2ncco2)[C@H]1C(=O)O

{"conformer": "1", "shape": "C1-C2-O3-C4 178°; C2-O3-C4-C5 163°; C6-C7-C8-C9 -59°; C7-C8-C9-N10 -73°; C7-C14-C15-O16 29°", "relative_energy_kj_per_mol": 0.0}
{"conformer": "2", "shape": "C1-C2-O3-C4 -180°; C2-O3-C4-C5 83°; C6-C7-C8-C9 65°; C7-C8-C9-N10 6°; C7-C14-C15-O16 -5°", "relative_energy_kj_per_mol": 0.0}
{"conformer": "3", "shape": "C1-C2-O3-C4 -178°; C2-O3-C4-C5 85°; C6-C7-C8-C9 -180°; C7-C8-C9-N10 -102°; C7-C14-C15-O16 1°", "relative_energy_kj_per_mol": 1.0}
{"conformer": "4", "shape": "C1-C2-O3-C4 85°; C2-O3-C4-C5 87°; C6-C7-C8-C9 57°; C7-C8-C9-N10 -112°; C7-C14-C15-O16 -5°", "relative_energy_kj_per_mol": 3.3}
{"conformer": "5", "shape": "C1-C2-O3-C4 179°; C2-O3-C4-C5 167°; C6-C7-C8-C9 -63°; C7-C8-C9-N10 -82°; C7-C14-C15-O16 -141°", "relative_energy_kj_per_mol": 4.1}